Reaction enthalpies from bond strengths (computed, gas phase, 298.15 K, bond dissociation enthalpies in kcal/mol, machine-learned potential, ±0.5 kcal/mol):

C=C=CC1CO1 + C → CC=C=CC1CO1 + [H][H]
Broken: C-H in C=C=CC1CO1 89.3, C-H in C 104.7
Formed: C-C in CC=C=CC1CO1 79.1, H-H in [H][H] 104.1
ΔH = 194.0 - 183.2 = 10.8 kcal/mol

C#CCC(=O)CC#C + OO → O + C#CCC(=O)C(O)C#C
Broken: H-C in C#CCC(=O)CC#C 84.8, O-O in OO 50.1
Formed: H-O in O 118.6, C-O in C#CCC(=O)C(O)C#C 78.4
ΔH = 134.9 - 197.0 = -62.1 kcal/mol

CCCC(=O)NCF + Cl → O=C(CCCCl)NCF + [H][H]
Broken: C-H in CCCC(=O)NCF 101.8, Cl-H in Cl 103.0
Formed: C-Cl in O=C(CCCCl)NCF 86.0, H-H in [H][H] 104.1
ΔH = 204.8 - 190.1 = 14.7 kcal/mol

CSC1OC1C + Cl → CSC1OC1(C)Cl + [H][H]
Broken: C-H in CSC1OC1C 101.7, Cl-H in Cl 103.0
Formed: C-Cl in CSC1OC1(C)Cl 87.8, H-H in [H][H] 104.1
ΔH = 204.7 - 191.9 = 12.8 kcal/mol

Fc1ncccc1S + C → CS + Fc1ccccn1
Broken: S-C in Fc1ncccc1S 89.4, C-H in C 104.7
Formed: S-C in CS 74.4, C-H in Fc1ccccn1 115.0
ΔH = 194.1 - 189.4 = 4.7 kcal/mol

O=C1CCC1CF + C → CF + CC1CCC1=O
Broken: F-C in O=C1CCC1CF 111.4, C-H in C 104.7
Formed: F-C in CF 110.3, C-H in CC1CCC1=O 100.7
ΔH = 216.1 - 211.0 = 5.1 kcal/mol